Electron affinities of radicals (computed, gas phase, 298.15 K, ±0.5 kcal/mol):

radical,anion,electron affinity (kcal/mol)
[NH]Cc1cnnnc1,[NH-]Cc1cnnnc1,40.2
[NH]Cc1cnno1,[NH-]Cc1cnno1,34.8
[NH]Cc1cnon1,[NH-]Cc1cnon1,35.1
[NH]Cc1cnsc1,[NH-]Cc1cnsc1,28.6
[NH]Cc1n[nH]c(O)n1,[NH-]Cc1n[nH]c(O)n1,19.3
NCC1=N[N]C(O)=N1,NCc1n[n-]c(O)n1,71.3
NCc1n[nH]c([O])n1,NCc1n[nH]c([O-])n1,65.7
[NH]Cc1nc(Cl)no1,[NH-]Cc1nc(Cl)no1,38.5
[NH]Cc1nc(NB(O)O)c(C=NO)s1,[NH-]Cc1nc(NB(O)O)c(C=NO)s1,42.1
NCc1nc([N]B(O)O)c(C=NO)s1,NCc1nc([N-]B(O)O)c(C=NO)s1,72.6
NCc1nc(NB([O])O)c(C=NO)s1,NCc1nc(NB([O-])O)c(C=NO)s1,79.7
NCc1nc(NB(O)O)c(C=N[O])s1,NCc1nc(NB(O)O)c(C=N[O-])s1,56.6
NCc1nc([O])cc2c(CNc3nncn3C(F)(F)F)scc12,NCc1nc([O-])cc2c(CNc3nncn3C(F)(F)F)scc12,63.7
NCc1nc(O)cc2c(C[N]c3nncn3C(F)(F)F)scc12,NCc1nc(O)cc2c(C[N-]c3nncn3C(F)(F)F)scc12,65.2